## Conformers (calculated, gas phase, atoms numbered as in the SMILES, hydrogens last, from a machine-learned potential, ±0.1 kcal/mol)

### COC(=O)[C@@H]1c2c(ncn2C)N(C)[C@@]1(F)C(C)C

conformer	shape	energy above the lowest (kcal/mol)
1	C1-O2-C3-O4 5°; O2-C3-C5-C6 -174°; N12-C14-C16-C17 -173°	0.00
2	C1-O2-C3-O4 5°; O2-C3-C5-C6 -178°; N12-C14-C16-C17 57°	0.11
3	C1-O2-C3-O4 -5°; O2-C3-C5-C6 19°; N12-C14-C16-C17 -174°	0.21
4	C1-O2-C3-O4 -4°; O2-C3-C5-C6 8°; N12-C14-C16-C17 55°	0.92

### COC(=O)[C@@H]1c2c(ncn2C)N(C)[C@]1(F)C(C)C

conformer	shape	energy above the lowest (kcal/mol)
1	C1-O2-C3-O4 -3°; O2-C3-C5-C6 32°; N12-C14-C16-C17 -54°	0.00
2	C1-O2-C3-O4 -3°; O2-C3-C5-C6 43°; N12-C14-C16-C17 173°	1.75
3	C1-O2-C3-O4 3°; O2-C3-C5-C6 -178°; N12-C14-C16-C17 62°	2.03
4	C1-O2-C3-O4 1°; O2-C3-C5-C6 -113°; N12-C14-C16-C17 53°	2.27

### C#CC/N=C(/CC(C)C)OC

conformer	shape	energy above the lowest (kcal/mol)
1	C2-C3-N4-C5 79°; N4-C5-C6-C7 9°; C5-C6-C7-C8 -166°; N4-C5-O10-C11 179°	0.00
2	C2-C3-N4-C5 81°; N4-C5-C6-C7 101°; C5-C6-C7-C8 172°; N4-C5-O10-C11 161°	0.01
3	C2-C3-N4-C5 -177°; N4-C5-C6-C7 9°; C5-C6-C7-C8 -166°; N4-C5-O10-C11 179°	0.09
4	C2-C3-N4-C5 -76°; N4-C5-C6-C7 7°; C5-C6-C7-C8 72°; N4-C5-O10-C11 173°	0.10
5	C2-C3-N4-C5 177°; N4-C5-C6-C7 99°; C5-C6-C7-C8 169°; N4-C5-O10-C11 166°	0.52

### C=C(C)C(=O)C(=O)C(C)(C)C

conformer	shape	energy above the lowest (kcal/mol)
1	C1-C2-C4-O5 177°; C2-C4-C6-O7 -64°; C4-C6-C8-C9 -162°	0.00
2	C1-C2-C4-O5 5°; C2-C4-C6-O7 58°; C4-C6-C8-C9 40°	1.94

### C=CO[C@@H](/C=C/c1ccc(F)cc1)C(=C)C

conformer	shape	energy above the lowest (kcal/mol)
1	C1-C2-O3-C4 2°; C2-O3-C4-C5 166°; O3-C4-C5-C6 4°; C5-C6-C7-C8 -15°; O3-C4-C14-C15 143°	0.00
2	C1-C2-O3-C4 -7°; C2-O3-C4-C5 80°; O3-C4-C5-C6 9°; C5-C6-C7-C8 -18°; O3-C4-C14-C15 131°	0.48
3	C1-C2-O3-C4 1°; C2-O3-C4-C5 164°; O3-C4-C5-C6 145°; C5-C6-C7-C8 -163°; O3-C4-C14-C15 142°	0.50
4	C1-C2-O3-C4 -2°; C2-O3-C4-C5 78°; O3-C4-C5-C6 -134°; C5-C6-C7-C8 7°; O3-C4-C14-C15 -132°	1.09
5	C1-C2-O3-C4 -1°; C2-O3-C4-C5 72°; O3-C4-C5-C6 -151°; C5-C6-C7-C8 163°; O3-C4-C14-C15 123°	1.20

### C=CCNC=C

conformer	shape	energy above the lowest (kcal/mol)
1	C1-C2-C3-N4 -120°; C2-C3-N4-C5 179°; C3-N4-C5-C6 12°	0.00
2	C1-C2-C3-N4 12°; C2-C3-N4-C5 -180°; C3-N4-C5-C6 13°	0.49
3	C1-C2-C3-N4 124°; C2-C3-N4-C5 72°; C3-N4-C5-C6 13°	0.71
4	C1-C2-C3-N4 0°; C2-C3-N4-C5 75°; C3-N4-C5-C6 8°	0.81
5	C1-C2-C3-N4 -124°; C2-C3-N4-C5 -170°; C3-N4-C5-C6 -146°	1.40

15
C=CCNC=C conformer 1, 0.00 kcal/mol
C 1.239 -1.079 -2.226
C 1.207 -0.097 -1.327
C 0.467 -0.185 -0.032
N -0.534 0.859 0.044
C -1.334 0.930 1.172
C -1.143 0.278 2.326
H 0.717 -2.011 -2.052
H 1.791 -0.982 -3.149
H 1.730 0.833 -1.519
H 1.161 -0.039 0.799
H 0.027 -1.183 0.085
H -1.026 1.012 -0.820
H -2.160 1.623 1.073
H -1.803 0.468 3.156
H -0.338 -0.426 2.470

15
C=CCNC=C conformer 2, 0.49 kcal/mol
C -1.532 1.672 1.208
C -1.683 0.447 0.708
C -0.635 -0.337 -0.019
N 0.675 0.254 0.089
C 1.739 -0.370 -0.539
C 1.669 -1.355 -1.444
H -0.607 2.220 1.106
H -2.347 2.162 1.720
H -2.637 -0.055 0.815
H -0.901 -0.387 -1.079
H -0.642 -1.375 0.343
H 0.889 0.594 1.013
H 2.701 0.045 -0.267
H 2.574 -1.707 -1.910
H 0.736 -1.807 -1.744

15
C=CCNC=C conformer 3, 0.71 kcal/mol
C -0.155 -1.203 2.274
C 0.120 -0.426 1.228
C 0.146 -0.926 -0.187
N -0.742 -0.200 -1.076
C -0.427 1.090 -1.466
C 0.749 1.717 -1.326
H -0.364 -2.258 2.147
H -0.174 -0.811 3.280
H 0.320 0.629 1.370
H 1.153 -0.854 -0.602
H -0.133 -1.980 -0.208
H -1.719 -0.346 -0.889
H -1.240 1.590 -1.976
H 0.872 2.700 -1.750
H 1.594 1.278 -0.819

15
C=CCNC=C conformer 4, 0.81 kcal/mol
C -0.958 1.485 0.820
C -0.431 0.456 1.477
C -0.139 -0.897 0.882
N -0.460 -1.072 -0.510
C 0.320 -0.524 -1.509
C 1.502 0.089 -1.367
H -1.193 1.417 -0.233
H -1.149 2.424 1.317
H -0.185 0.558 2.528
H -0.681 -1.654 1.452
H 0.921 -1.126 1.015
H -1.435 -1.173 -0.725
H -0.093 -0.673 -2.499
H 2.041 0.402 -2.245
H 1.941 0.290 -0.402